## Enthalpies of isomers of C6H10BrNO4 (computed, gas phase, 298.15 K, from a machine-learned potential, ±0.9 kJ/mol)

isomer: relative enthalpy (kJ/mol)
CO[C@@H]1COC[C@H](Br)[C@H]1[N+](=O)[O-]: 0
CO[C@@H]1COC[C@@H](Br)[C@@H]1[N+](=O)[O-]: 4
CO[C@@H]1COC[C@@H](Br)[C@H]1[N+](=O)[O-]: 7
CO[C@@H]1COC[C@H](Br)[C@@H]1[N+](=O)[O-]: 9